# Computed enthalpies of homolysis (isolated molecules, 298.15 K, ±0.6 kcal/mol)

## COCC(=O)c1cccc(SC)c1

{"bond": "C-S", "radicals_formed": "COCC(=O)c1cccc([S])c1 + [CH3]", "enthalpy_of_homolysis_kcal_per_mol": 68.4}
{"bond": "C-O", "radicals_formed": "C[O] + [CH2]C(=O)c1cccc(SC)c1", "enthalpy_of_homolysis_kcal_per_mol": 77.4}
{"bond": "C-C", "radicals_formed": "[CH2]OC + CSc1cccc([C]=O)c1", "enthalpy_of_homolysis_kcal_per_mol": 78.5}
{"bond": "C-O", "radicals_formed": "[CH3] + CSc1cccc(C(=O)C[O])c1", "enthalpy_of_homolysis_kcal_per_mol": 83.6}
{"bond": "C-H", "radicals_formed": "CO[CH]C(=O)c1cccc(SC)c1 + [H]", "enthalpy_of_homolysis_kcal_per_mol": 83.9}
{"bond": "C-S", "radicals_formed": "COCC(=O)c1c[c]ccc1 + C[S]", "enthalpy_of_homolysis_kcal_per_mol": 86.8}
{"bond": "C-H", "radicals_formed": "[CH2]Sc1cccc(C(=O)COC)c1 + [H]", "enthalpy_of_homolysis_kcal_per_mol": 94.3}
{"bond": "C-H", "radicals_formed": "[CH2]OCC(=O)c1cccc(SC)c1 + [H]", "enthalpy_of_homolysis_kcal_per_mol": 96.9}
{"bond": "C-C", "radicals_formed": "COC[C]=O + CSc1c[c]ccc1", "enthalpy_of_homolysis_kcal_per_mol": 97.3}
{"bond": "C-H", "radicals_formed": "COCC(=O)c1[c]c(SC)ccc1 + [H]", "enthalpy_of_homolysis_kcal_per_mol": 111.6}
{"bond": "C-H", "radicals_formed": "COCC(=O)c1[c]ccc(SC)c1 + [H]", "enthalpy_of_homolysis_kcal_per_mol": 112.4}
{"bond": "C-H", "radicals_formed": "COCC(=O)c1c[c]cc(SC)c1 + [H]", "enthalpy_of_homolysis_kcal_per_mol": 112.8}
{"bond": "C-H", "radicals_formed": "COCC(=O)c1cc[c]c(SC)c1 + [H]", "enthalpy_of_homolysis_kcal_per_mol": 113.3}

## N#CC1COC(c2ccccc2)C1

{"bond": "C-H", "radicals_formed": "N#CC1CO[C](c2ccccc2)C1 + [H]", "enthalpy_of_homolysis_kcal_per_mol": 81.6}
{"bond": "C-H", "radicals_formed": "N#C[C]1COC(c2ccccc2)C1 + [H]", "enthalpy_of_homolysis_kcal_per_mol": 89.6}
{"bond": "C-H", "radicals_formed": "N#CC1[CH]OC(c2ccccc2)C1 + [H]", "enthalpy_of_homolysis_kcal_per_mol": 94.0}
{"bond": "C-C", "radicals_formed": "N#CC1C[CH]OC1 + [c]1ccccc1", "enthalpy_of_homolysis_kcal_per_mol": 98.4}
{"bond": "C-H", "radicals_formed": "N#CC1[CH]C(c2ccccc2)OC1 + [H]", "enthalpy_of_homolysis_kcal_per_mol": 99.7}
{"bond": "C-H", "radicals_formed": "N#CC1COC(c2[c]cccc2)C1 + [H]", "enthalpy_of_homolysis_kcal_per_mol": 112.2}
{"bond": "C-H", "radicals_formed": "N#CC1COC(c2c[c]ccc2)C1 + [H]", "enthalpy_of_homolysis_kcal_per_mol": 112.7}
{"bond": "C-H", "radicals_formed": "N#CC1COC(c2cc[c]cc2)C1 + [H]", "enthalpy_of_homolysis_kcal_per_mol": 113.1}
{"bond": "C-C", "radicals_formed": "[C]#N + [CH]1COC(c2ccccc2)C1", "enthalpy_of_homolysis_kcal_per_mol": 117.6}

## C=C(CCl)COC=CCl

{"bond": "C-O", "radicals_formed": "[CH2]C(=C)CCl + [O]C=CCl", "enthalpy_of_homolysis_kcal_per_mol": 47.6}
{"bond": "C-Cl", "radicals_formed": "[CH2]C(=C)COC=CCl + [Cl]", "enthalpy_of_homolysis_kcal_per_mol": 71.3}
{"bond": "C-H", "radicals_formed": "C=C([CH]OC=CCl)CCl + [H]", "enthalpy_of_homolysis_kcal_per_mol": 84.5}
{"bond": "C-H", "radicals_formed": "C=C([CH]Cl)COC=CCl + [H]", "enthalpy_of_homolysis_kcal_per_mol": 87.1}
{"bond": "C-Cl", "radicals_formed": "[CH]=COCC(=C)CCl + [Cl]", "enthalpy_of_homolysis_kcal_per_mol": 93.7}
{"bond": "C-C", "radicals_formed": "C=[C]CCl + [CH2]OC=CCl", "enthalpy_of_homolysis_kcal_per_mol": 97.2}
{"bond": "C-C", "radicals_formed": "C=[C]COC=CCl + [CH2]Cl", "enthalpy_of_homolysis_kcal_per_mol": 98.6}
{"bond": "C-O", "radicals_formed": "C=C(C[O])CCl + [CH]=CCl", "enthalpy_of_homolysis_kcal_per_mol": 99.2}
{"bond": "C-H", "radicals_formed": "C=C(CCl)CO[C]=CCl + [H]", "enthalpy_of_homolysis_kcal_per_mol": 107.5}
{"bond": "C-H", "radicals_formed": "C=C(CCl)COC=[C]Cl + [H]", "enthalpy_of_homolysis_kcal_per_mol": 110.1}
{"bond": "C-H", "radicals_formed": "[CH]=C(CCl)COC=CCl + [H]", "enthalpy_of_homolysis_kcal_per_mol": 112.3}